Isomers (calculated, gas phase, 298.15 K)

**C9H9ClF3N (±3 kJ/mol)**

| isomer | enthalpy above the lowest of these (kJ/mol) |
| --- | --- |
| Nc1ccc(C[C@H](Cl)C(F)(F)F)cc1 | 0 |
| N[C@H](CC(F)(F)F)c1ccc(Cl)cc1 | 5 |

**C15H17NO (±1.1 kJ/mol)**

| isomer | enthalpy above the lowest of these (kJ/mol) |
| --- | --- |
| Nc1ccc([C@H]2CC[C@@H](c3ccco3)C2)cc1 | 0 |
| Nc1ccc([C@H]2CC[C@H](c3ccco3)C2)cc1 | 0 |

**C13H18N2O (±1.1 kJ/mol)**

| isomer | enthalpy above the lowest of these (kJ/mol) |
| --- | --- |
| C=C[C@H]1CCC[C@H]2NC[C@@H](C#N)[C@@]12C(C)=O | 0 |
| C=C[C@H]1CCC[C@@H]2NC[C@@H](C#N)[C@]12C(C)=O | 1 |
| C=C[C@H]1CCC[C@H]2NC[C@H](C#N)[C@]12C(C)=O | 15 |
| C=C[C@H]1CCC[C@H]2NC[C@@H](C#N)[C@]12C(C)=O | 16 |